Acidities (computed, gas phase, 298.15 K, ±1.9 kJ/mol)

CC(=NO)C1CO1:

{"ion_formed": "CC(=N[O-])C1CO1", "atom": "O", "deprotonation_enthalpy_kj_per_mol": 1500.2}

NC1C=CCC=C1:

{"ion_formed": "[NH-]C1C=CCC=C1", "atom": "N", "deprotonation_enthalpy_kj_per_mol": 1633.1}

CCCC(O)CC#N:

{"ion_formed": "CCCC([O-])CC#N", "atom": "O", "deprotonation_enthalpy_kj_per_mol": 1504.3}
{"ion_formed": "CCCC(O)[CH-]C#N", "atom": "C", "deprotonation_enthalpy_kj_per_mol": 1523.0}

C=CC1CC(N)CO1:

{"ion_formed": "C=CC1CC([NH-])CO1", "atom": "N", "deprotonation_enthalpy_kj_per_mol": 1621.8}

N#Cc1ccc(S)s1:

{"ion_formed": "N#Cc1ccc([S-])s1", "atom": "S", "deprotonation_enthalpy_kj_per_mol": 1339.1}